**Calculated bonds broken and formed (gas phase, 298.15 K, bond dissociation enthalpies in kcal/mol, ±0.5 kcal/mol)**

O=CCCCC[N+](=O)[O-] + [H][H] (hydrogen) -> CCCCC=O + O=[NH+][O-]: ΔH -4.9 kcal/mol
  broken: C-N in O=CCCCC[N+](=O)[O-] 62.9, H-H in [H][H] (hydrogen) 104.1
  formed: C-H in CCCCC=O 101.5, N-H in O=[NH+][O-] 70.4

CC(C)(C)CCc1cccc(N)c1 + Br (hydrogen bromide) -> CC(C)(C)CCBr + Nc1ccccc1 (aniline): ΔH 6.3 kcal/mol
  broken: C-C in CC(C)(C)CCc1cccc(N)c1 102.1, Br-H in Br (hydrogen bromide) 87.2
  formed: C-Br in CC(C)(C)CCBr 70.6, C-H in Nc1ccccc1 (aniline) 112.4

COCN1CC1C1CC1 + Cl (hydrogen chloride) -> COCN1CC1Cl + C1CC1 (cyclopropane): ΔH 11.5 kcal/mol
  broken: C-C in COCN1CC1C1CC1 106.2, Cl-H in Cl (hydrogen chloride) 103.0
  formed: C-Cl in COCN1CC1Cl 89.0, C-H in C1CC1 (cyclopropane) 108.7

O=CCC=CCF + N (ammonia) -> NC(=O)CC=CCF + [H][H] (hydrogen): ΔH -7.2 kcal/mol
  broken: C-H in O=CCC=CCF 89.0, N-H in N (ammonia) 107.2
  formed: C-N in NC(=O)CC=CCF 99.3, H-H in [H][H] (hydrogen) 104.1

CSc1ccc(S(C)(=O)=O)[nH]1 + CCl (chloromethane) -> C (methane) + CS(=O)(=O)c1ccc(SCCl)[nH]1: ΔH -3.2 kcal/mol
  broken: H-C in CSc1ccc(S(C)(=O)=O)[nH]1 95.7, C-Cl in CCl (chloromethane) 83.6
  formed: H-C in C (methane) 104.7, C-Cl in CS(=O)(=O)c1ccc(SCCl)[nH]1 77.8

CN(C)N1CCC(C2CC2)CC1 + S (hydrogen sulfide) -> SC1CC1 (mercaptocyclopropane) + CN(C)N1CCCCC1: ΔH 0.7 kcal/mol
  broken: C-C in CN(C)N1CCC(C2CC2)CC1 92.6, S-H in S (hydrogen sulfide) 90.9
  formed: C-S in SC1CC1 (mercaptocyclopropane) 83.5, C-H in CN(C)N1CCCCC1 99.3